Bond dissociation enthalpies, calculated (isolated molecules, 298.15 K, ±0.5 kcal/mol):

CCCc1cccc(C(C)(C)C)c1

| bond | radicals formed | bond dissociation enthalpy (kcal/mol) |
| --- | --- | --- |
| C-H | CCCc1[c]ccc(C(C)(C)C)c1 + hydrogen atom, [H] | 112.7 |
| C-H | CCCc1c[c]cc(C(C)(C)C)c1 + hydrogen atom, [H] | 112.2 |
| C-H | CCCc1cc[c]c(C(C)(C)C)c1 + hydrogen atom, [H] | 111.5 |
| C-H | CCCc1[c]c(C(C)(C)C)ccc1 + hydrogen atom, [H] | 111.1 |
| C-C | [CH2]CC + CC(C)(C)c1c[c]ccc1 | 102.6 |
| C-H | [CH2]C(C)(C)c1cccc(CCC)c1 + hydrogen atom, [H] | 102.1 |
| C-H | [CH2]CCc1cccc(C(C)(C)C)c1 + hydrogen atom, [H] | 101.5 |
| C-H | C[CH]Cc1cccc(C(C)(C)C)c1 + hydrogen atom, [H] | 99.0 |
| C-C | CCCc1c[c]ccc1 + tert-butyl radical, C[C](C)C | 98.1 |
| C-C | methyl radical, [CH3] + [CH2]Cc1cccc(C(C)(C)C)c1 | 90.0 |
| C-H | CC[CH]c1cccc(C(C)(C)C)c1 + hydrogen atom, [H] | 88.1 |
| C-C | ethyl radical, [CH2]C + [CH2]c1cccc(C(C)(C)C)c1 | 76.8 |
| C-C | CCCc1cccc([C](C)C)c1 + methyl radical, [CH3] | 76.1 |

C=CCCC(=N)C(C)(C)C

| bond | radicals formed | bond dissociation enthalpy (kcal/mol) |
| --- | --- | --- |
| C-H | [CH]=CCCC(=N)C(C)(C)C + hydrogen atom, [H] | 111.3 |
| C-H | C=[C]CCC(=N)C(C)(C)C + hydrogen atom, [H] | 107.4 |
| C-H | [CH2]C(C)(C)C(=N)CCC=C + hydrogen atom, [H] | 101.9 |
| C-C | vinyl radical, [CH]=C + [CH2]CC(=N)C(C)(C)C | 100.6 |
| C-H | C=CC[CH]C(=N)C(C)(C)C + hydrogen atom, [H] | 89.8 |
| N-H | C=CCCC(=[N])C(C)(C)C + hydrogen atom, [H] | 89.3 |
| C-C | [CH2]CC=C + CC(C)(C)[C]=N | 86.2 |
| C-H | C=C[CH]CC(=N)C(C)(C)C + hydrogen atom, [H] | 84.3 |
| C-C | C=CCC[C]=N + tert-butyl radical, C[C](C)C | 83.0 |
| C-C | C=CCCC(=N)[C](C)C + methyl radical, [CH3] | 77.2 |
| C-C | allyl radical, [CH2]C=C + [CH2]C(=N)C(C)(C)C | 65.6 |